## Calculated reaction energies (isolated molecules, 298.15 K, ±0.6 kcal/mol)

| reaction | reaction enthalpy (kcal/mol) |
| --- | --- |
| CN(C)c1cccs1 (2-dimethylaminothiophene) + O[N+](=O)[O-] (nitric acid) → CN(C)c1ccc([N+](=O)[O-])s1 + O (water) | -29.7 |
| CN(C)c1cccs1 (2-dimethylaminothiophene) + ClCl (chlorine) → CN(C)c1sccc1Cl + Cl (hydrogen chloride) | -27.2 |
| OCCCCl → C=CCO (allyl alcohol) + Cl (hydrogen chloride) | 16.0 |
| OCCCCl + C (methane) → CCCl (chloroethane) + CCO (ethanol) | 3.2 |
| CC(=CC(F)F)C(F)F + O (water) → CC(O)(CC(F)F)C(F)F | -15.3 |
| CC(=CC(F)F)C(F)F + BrBr (bromine) → CC(Br)(C(F)F)C(Br)C(F)F | -23.3 |
| NC1C=COC=C1 + BrBr (bromine) → NC1C=COC(Br)C1Br | -25.6 |
| NC1C=COC=C1 + [H][H] (hydrogen) → NC1C=COCC1 | -24.5 |